## Bonds broken and formed (computed, isolated molecules, 298.15 K, bond dissociation enthalpies in kJ/mol, ±2 kJ/mol)

Oc1cscn1 + N (ammonia) -> Nc1cscn1 + O (water): ΔH -13.0 kJ/mol
  broken: C-O in Oc1cscn1 483.2, N-H in N (ammonia) 448.6
  formed: C-N in Nc1cscn1 448.4, O-H in O (water) 496.4

CCc1ccc(C(C)=O)cc1 + O (water) -> CC(=O)c1ccc(CO)cc1 + C (methane): ΔH 43.8 kJ/mol
  broken: C-C in CCc1ccc(C(C)=O)cc1 321.3, O-H in O (water) 496.4
  formed: C-O in CC(=O)c1ccc(CO)cc1 335.9, C-H in C (methane) 438.0

N#CC1CCN(C#N)C(=O)C1 + [H][H] (hydrogen) -> C#N (hydrogen cyanide) + N#CN1CCCCC1=O: ΔH -21.7 kJ/mol
  broken: C-C in N#CC1CCN(C#N)C(=O)C1 485.0, H-H in [H][H] (hydrogen) 435.4
  formed: C-H in C#N (hydrogen cyanide) 528.3, C-H in N#CN1CCCCC1=O 413.8

CCCC(=O)NCOC(C)=O + Br (hydrogen bromide) -> CC(=O)OCNC(=O)CC(C)Br + [H][H] (hydrogen): ΔH 46.1 kJ/mol
  broken: C-H in CCCC(=O)NCOC(C)=O 417.4, Br-H in Br (hydrogen bromide) 364.7
  formed: C-Br in CC(=O)OCNC(=O)CC(C)Br 300.6, H-H in [H][H] (hydrogen) 435.4

NCCNC(=O)C(N)C=O + N (ammonia) -> NC=O (formamide) + NCCNC(=O)CN: ΔH -27.4 kJ/mol
  broken: C-C in NCCNC(=O)C(N)C=O 286.5, N-H in N (ammonia) 448.6
  formed: C-N in NC=O (formamide) 416.0, C-H in NCCNC(=O)CN 346.5